Conformers, calculated (isolated molecules, atoms numbered as in the SMILES, hydrogens last, ±0.004 eV)

COC1=CCC[C@@H]1N:

| conformer | shape | relative energy (eV) |
| --- | --- | --- |
| 1 | C1-O2-C3-C4 1°; C6-C7-N8-H18 -177° | 0.000 |
| 2 | C1-O2-C3-C4 0°; C6-C7-N8-H18 -170° | 0.052 |
| 3 | C1-O2-C3-C4 1°; C6-C7-N8-H18 -54° | 0.095 |
| 4 | C1-O2-C3-C4 -148°; C6-C7-N8-H18 -176° | 0.216 |
| 5 | C1-O2-C3-C4 -146°; C6-C7-N8-H18 85° | 0.242 |

COC1=CCC[C@@H]1[SiH3]:

| conformer | shape | relative energy (eV) |
| --- | --- | --- |
| 1 | C1-O2-C3-C4 0° | 0.000 |
| 2 | C1-O2-C3-C4 -148° | 0.164 |
| 3 | C1-O2-C3-C4 -124° | 0.208 |